A distorted molecule, calculated positions (Å) and forces (kJ/mol/Å, ±0.9). Atoms in the order of the SMILES, hydrogens last

Nc1ccc(C2CCC2)o1

Energy above the relaxed shape: 450.2 kJ/mol

atom x y z Fx Fy Fz
N1 1.256 1.875 -2.622 -278.3 1176.9 130.9
C2 0.946 0.854 -2.020 110.1 -890.8 14.4
C3 1.211 -0.422 -2.408 151.6 -177.7 -437.7
C4 0.737 -1.252 -1.419 141.7 -697.1 -182.4
C5 0.222 -0.534 -0.527 -216.3 420.1 712.9
C6 -0.342 -0.717 0.877 -43.1 -371.4 -19.9
C7 0.282 -0.032 2.081 -381.0 4.0 82.3
C8 -1.338 0.198 2.636 174.2 -595.6 49.2
C9 -1.756 -0.189 1.183 275.9 214.2 122.6
O10 0.508 0.898 -0.816 -237.3 -169.6 229.0
H11 0.290 2.542 -2.309 358.2 -118.0 -99.7
H12 1.244 2.048 -3.545 40.2 -59.6 -375.0
H13 1.601 -0.917 -3.401 -69.4 180.9 187.1
H14 0.811 -2.454 -1.329 -30.2 310.1 -43.3
H15 -0.362 -1.918 1.180 17.2 270.3 -118.6
H16 0.474 0.964 1.827 137.5 131.2 -16.9
H17 0.933 -0.609 2.709 48.6 27.7 10.5
H18 -1.525 1.040 3.230 -58.1 139.2 9.6
H19 -1.634 -0.786 3.326 83.2 240.2 -140.5
H20 -2.589 -0.717 0.954 -227.2 -219.7 -5.1
H21 -1.907 0.686 0.643 2.6 184.8 -109.7

Bond to hydrogen, length, relaxed length, force on H away from its neighbour:
N1–H11 1.215 1.008 -375.3
N1–H12 0.939 1.008 357.1
C3–H13 1.176 1.075 -257.1
C4–H14 1.208 1.076 -313.7
C6–H15 1.239 1.089 -291.3
C7–H16 1.046 1.090 154.3
C7–H17 1.073 1.087 20.7
C8–H18 1.047 1.087 127.7
C8–H19 1.238 1.090 -289.2
C9–H20 1.012 1.087 302.7
C9–H21 1.039 1.089 212.2